## Computed conformers (isolated molecules, atoms numbered as in the SMILES, hydrogens last, ±0.004 eV)

### C=C[C@@]1(S(C)(=O)=O)CCC[C@@H]2CCC[C@@H]21

conformer: shape | ΔE (eV)
1: C1-C2-C3-S4 112°; C2-C3-S4-C5 -71°; C2 on C3 axial; S4 on C3 equatorial; C12 on C11 equatorial; C14 on C15 axial | 0.000
2: C1-C2-C3-S4 75°; C2-C3-S4-C5 45°; C2 on C3 axial; S4 on C3 equatorial; C12 on C11 equatorial; C14 on C15 axial | 0.021
3: C1-C2-C3-S4 -74°; C2-C3-S4-C5 -61°; C2 on C3 axial; S4 on C3 equatorial; C12 on C11 equatorial; C14 on C15 axial | 0.060
4: C1-C2-C3-S4 108°; C2-C3-S4-C5 -69° | 0.178
5: C1-C2-C3-S4 77°; C2-C3-S4-C5 48° | 0.193

### C=C[C@@]1(S(C)(=O)=O)CCC[C@@H]2CCC[C@H]21

1: C1-C2-C3-S4 -112°; C2-C3-S4-C5 69°; C2 on C3 axial; S4 on C3 equatorial; C12 on C11 equatorial; C14 on C15 equatorial | 0.000
2: C1-C2-C3-S4 -71°; C2-C3-S4-C5 -45°; C2 on C3 axial; S4 on C3 equatorial; C12 on C11 equatorial; C14 on C15 equatorial | 0.035
3: C1-C2-C3-S4 45°; C2-C3-S4-C5 58°; C2 on C3 axial; S4 on C3 equatorial; C12 on C11 equatorial; C14 on C15 equatorial | 0.071
4: C1-C2-C3-S4 125°; C2-C3-S4-C5 -54°; C2 on C3 axial; S4 on C3 equatorial; C12 on C11 equatorial; C14 on C15 equatorial | 0.077
5: C1-C2-C3-S4 -93°; C2-C3-S4-C5 -168°; C2 on C3 axial; S4 on C3 equatorial; C12 on C11 equatorial; C14 on C15 equatorial | 0.090

### C=C[C@@]1(S(C)(=O)=O)CCC[C@H]2CCC[C@H]21

1: C1-C2-C3-S4 -117°; C2-C3-S4-C5 63°; C2 on C3 equatorial; S4 on C3 axial; C12 on C11 equatorial; C14 on C15 axial | 0.000
2: C1-C2-C3-S4 -94°; C2-C3-S4-C5 -44°; C2 on C3 equatorial; S4 on C3 axial; C12 on C11 equatorial; C14 on C15 axial | 0.059
3: C1-C2-C3-S4 -109°; C2-C3-S4-C5 65°; C2 on C3 axial; S4 on C3 equatorial; C12 on C11 axial; C14 on C15 equatorial | 0.064
4: C1-C2-C3-S4 72°; C2-C3-S4-C5 49°; C2 on C3 equatorial; S4 on C3 axial; C12 on C11 equatorial; C14 on C15 axial | 0.091
5: C1-C2-C3-S4 98°; C2-C3-S4-C5 -59°; C2 on C3 equatorial; S4 on C3 axial; C12 on C11 equatorial; C14 on C15 axial | 0.095

### C=C[C@@]1(S(C)(=O)=O)CCCN1

1: C1-C2-C3-S4 115°; C2-C3-S4-C5 -57° | 0.000
2: C1-C2-C3-S4 130°; C2-C3-S4-C5 -74° | 0.012
3: C1-C2-C3-S4 -108°; C2-C3-S4-C5 51° | 0.046
4: C1-C2-C3-S4 -78°; C2-C3-S4-C5 -50°; hydrogen bond N11-H···O7 2.30 Å | 0.070
5: C1-C2-C3-S4 126°; C2-C3-S4-C5 166° | 0.126